Computed bonds broken and formed (isolated molecules, 298.15 K, bond dissociation enthalpies in kJ/mol, machine-learned potential, ±2 kJ/mol)

CC(=O)C=C(C)C1CC1 + hydrogen, [H][H] -> methane, C + CC(=CC=O)C1CC1
Broken: C-C in CC(=O)C=C(C)C1CC1 352, H-H in hydrogen, [H][H] 435
Formed: C-H in methane, C 438, C-H in CC(=CC=O)C1CC1 376
ΔH = 787 - 814 = -27 kJ/mol

CC(=O)C=C(C)CCO + hydrogen bromide, Br -> OCCBr + CC=CC(C)=O
Broken: C-C in CC(=O)C=C(C)CCO 418, Br-H in hydrogen bromide, Br 365
Formed: C-Br in OCCBr 303, C-H in CC=CC(C)=O 450
ΔH = 783 - 753 = 30 kJ/mol

CC(=O)NC(C)=CCN + ammonia, N -> CC(=O)NN + CC=CCN
Broken: N-C in CC(=O)NC(C)=CCN 455, N-H in ammonia, N 449
Formed: N-N in CC(=O)NN 321, C-H in CC=CCN 453
ΔH = 904 - 774 = 130 kJ/mol